**Reaction enthalpies from bond strengths, computed (isolated molecules, 298.15 K, bond dissociation enthalpies in kcal/mol, machine-learned potential, ±0.6 kcal/mol)**

COC(=O)c1cc(C#N)on1 + water (O) → methanol (CO) + N#Cc1cc(C(=O)O)no1; broken C-O in COC(=O)c1cc(C#N)on1 91.4, O-H in water (O) 118.6; formed C-O in methanol (CO) 91.8, O-H in N#Cc1cc(C(=O)O)no1 112.6; ΔH 210.0 - 204.4 = 5.6 kcal/mol

C=C(C)C=CCc1ccc(C#N)cc1 + chloromethane (CCl) → methane (C) + C=C(C)C=CC(Cl)c1ccc(C#N)cc1; broken H-C in C=C(C)C=CCc1ccc(C#N)cc1 78.2, C-Cl in chloromethane (CCl) 83.6; formed H-C in methane (C) 104.7, C-Cl in C=C(C)C=CC(Cl)c1ccc(C#N)cc1 61.3; ΔH 161.8 - 166.0 = -4.2 kcal/mol